Bonds broken and formed, calculated (isolated molecules, 298.15 K, bond dissociation enthalpies in kJ/mol, from a machine-learned potential, ±1.9 kJ/mol):

O=[N+]([O-])COCS + C (methane) → CSCOC[N+](=O)[O-] + [H][H] (hydrogen): ΔH 55.5 kJ/mol
  broken: S-H in O=[N+]([O-])COCS 365.1, C-H in C (methane) 438.0
  formed: S-C in CSCOC[N+](=O)[O-] 312.2, H-H in [H][H] (hydrogen) 435.4